**Computed effects of one substituent (gas phase, 298.15 K, ±0.5 kcal/mol)**

Bond dissociation enthalpy:

| substituent | molecule | product | bond dissociation enthalpy (kcal/mol) |
| --- | --- | --- | --- |
| dimethylamino | CN(C)CC(C#N)C(=O)O | CN(C)[CH]C(C#N)C(=O)O + [H] | 94.5 |
| 4-fluorophenyl | N#CC(Cc1ccc(F)cc1)C(=O)O | N#CC([CH]c1ccc(F)cc1)C(=O)O + [H] | 90.7 |
| nitro | N#CC(C[N+](=O)[O-])C(=O)O | N#CC([CH][N+](=O)[O-])C(=O)O + [H] | 101.4 |
| 2-hydroxyethyl | N#CC(CCCO)C(=O)O | N#CC([CH]CCO)C(=O)O + [H] | 100.6 |
| cyanomethyl | N#CCCC(C#N)C(=O)O | N#CC[CH]C(C#N)C(=O)O + [H] | 102.5 |
| trifluoromethoxy | N#CC(COC(F)(F)F)C(=O)O | N#CC([CH]OC(F)(F)F)C(=O)O + [H] | 100.7 |
| acetamido | CC(=O)NCC(C#N)C(=O)O | CC(=O)N[CH]C(C#N)C(=O)O + [H] | 95.8 |
| H | CC(C#N)C(=O)O | [CH2]C(C#N)C(=O)O + [H] | 103.8 |
| phenoxy | N#CC(COc1ccccc1)C(=O)O | N#CC([CH]Oc1ccccc1)C(=O)O + [H] | 97.6 |

Loss of water:

| substituent | molecule | product | reaction enthalpy (kcal/mol) |
| --- | --- | --- | --- |
| amino | NC(CO)CC(F)(F)F | C=C(N)CC(F)(F)F + O | 4.7 |
| propargyl | C#CCC(CO)CC(F)(F)F | C#CCC(=C)CC(F)(F)F + O | 8.4 |
| fluoro | OCC(F)CC(F)(F)F | C=C(F)CC(F)(F)F + O | 8.9 |
| H | OCCCC(F)(F)F | C=CCC(F)(F)F + O | 9.7 |
| mercapto | OCC(S)CC(F)(F)F | C=C(S)CC(F)(F)F + O | 8.0 |
| 2-oxopropyl | CC(=O)CC(CO)CC(F)(F)F | C=C(CC(C)=O)CC(F)(F)F + O | 9.0 |
| methyl | CC(CO)CC(F)(F)F | C=C(C)CC(F)(F)F + O | 7.4 |
| tert-butyl | CC(C)(C)C(CO)CC(F)(F)F | C=C(CC(F)(F)F)C(C)(C)C + O | 6.6 |
| methylthio | CSC(CO)CC(F)(F)F | C=C(CC(F)(F)F)SC + O | 9.3 |
| trifluoromethoxy | OCC(CC(F)(F)F)OC(F)(F)F | C=C(CC(F)(F)F)OC(F)(F)F + O | 9.7 |

Oxime formation with NO:

| substituent | molecule | product | reaction enthalpy (kcal/mol) |
| --- | --- | --- | --- |
| H | CCC=O | CCC=NO + O | -12.2 |
| fluoromethyl | CCC(=O)CF | CCC(CF)=NO + O | -10.4 |
| hydroxymethyl | CCC(=O)CO | CCC(CO)=NO + O | -8.6 |
| carboxymethyl | CCC(=O)CC(=O)O | CCC(CC(=O)O)=NO + O | -10.6 |
| carboxy | CCC(=O)C(=O)O | CCC(=NO)C(=O)O + O | -12.8 |
| methoxymethyl | CCC(=O)COC | CCC(COC)=NO + O | -10.6 |
| ethyl | CCC(=O)CC | CCC(CC)=NO + O | -9.3 |
| vinyl | C=CC(=O)CC | C=CC(CC)=NO + O | -11.9 |
| 2-hydroxyethyl | CCC(=O)CCO | CCC(CCO)=NO + O | -9.4 |